**Geometry (computed, isolated molecules, Å, at the energy minimum)**

23
C8H13NO
C -2.8969 -0.9253 -0.2402
H -1.4470 -1.6227 -1.4743
C 3.6108 1.0110 0.1967
H 1.3443 -0.1058 -1.6682
C 0.0134 1.3286 0.9587
H -3.7307 -1.3667 0.3046
C -2.0638 -0.1063 0.7258
H -2.6761 -2.6671 -1.2867
O -0.7920 0.6227 -1.1599
N -2.0878 -2.0100 -0.7936
H -3.3128 -0.2625 -1.0052
C 2.3192 0.6578 0.0866
C 1.3573 1.3775 0.9237
H 1.2655 -1.1766 -0.2841
C -0.9126 0.6075 0.0505
H -2.6730 0.6533 1.2256
H 1.8238 2.0135 1.6682
H -1.6550 -0.7481 1.5094
H 3.9201 1.8082 0.8588
H 4.3780 0.5137 -0.3794
C 1.9073 -0.4700 -0.8124
H 2.7887 -1.0024 -1.1633
H -0.4809 1.8695 1.7586
SMILES: C=C(C)/C=C\C(=O)CCN

20
C7H11NO
C 0.3980 3.3718 -0.1998
H -0.6859 -2.8532 -0.6567
O -1.8339 -0.8687 1.4125
C -0.0232 -0.2676 0.0045
H 1.4179 1.0747 -2.1895
N -1.5318 -3.6322 1.0839
C -0.6510 -2.6952 0.4246
H -0.4195 3.6554 0.4485
C -0.1711 1.0572 0.1659
H 2.3174 2.5249 -1.7330
H 0.9919 4.1626 -0.6356
H -1.5116 -3.4591 2.0811
C -0.9270 -1.2235 0.6856
C 1.7881 1.6579 -1.3456
H -0.9759 1.3935 0.8106
H -2.4863 -3.4405 0.8071
C 0.6613 2.0799 -0.4512
H 2.4997 1.0325 -0.8054
H 0.7586 -0.6771 -0.6233
H 0.3841 -2.8934 0.7157
SMILES: C=C(C)/C=C/C(=O)CN

24
C9H12O3
C -0.2005 -0.1330 -0.8195
H -2.1969 -0.3670 -0.2906
O 2.1801 -0.7079 2.0320
O 1.6113 1.3956 2.5833
H 0.5398 0.0959 -1.5763
H -0.4980 -0.3304 -3.7507
H -3.9001 0.3330 -3.4923
H -4.0696 -0.1200 -1.7063
H 2.2372 -1.1726 0.0733
H 1.4757 -0.8906 4.5922
O -0.4500 -0.7086 1.4720
C -3.4290 0.1220 -2.5429
H -0.5790 1.3711 -3.3171
H -1.7563 0.6951 -4.4470
C 0.2807 -0.4401 0.5445
C 1.9648 0.2959 2.9149
C -1.5137 -0.1334 -1.0998
C 2.2337 -0.1610 4.3139
C 1.7909 -0.4080 0.7078
H 3.2041 -0.6480 4.3701
C -1.1835 0.4927 -3.5455
C -2.0947 0.1587 -2.4024
H 2.1600 0.5717 0.4014
H 2.1932 0.6890 4.9850
SMILES: C=C(C)/C=C/C(=O)COC(C)=O

24
C8H12O3S
H 0.0685 -0.1375 3.2643
H -0.2770 -3.6405 2.5231
C 0.1895 0.7023 -3.0044
H -0.4223 -0.0558 -2.5245
O 1.7663 2.6776 -2.3950
H 0.5976 -1.5004 -0.1776
H -0.0973 1.8114 2.0399
O -1.6158 0.3924 -0.4140
H 0.9240 0.2530 -3.6689
H 0.0247 -3.1164 0.2607
C -0.2521 -2.5860 2.7586
H 0.4625 2.8787 -0.0215
S 1.1312 1.5514 -1.7801
C -0.1870 -2.0524 0.3415
H -0.8335 2.7363 -1.2425
C -0.2349 -1.6569 1.7879
O 1.9107 0.5861 -1.0602
H -0.4216 1.4219 -3.5413
H -0.2486 -2.3068 3.8034
C -0.1819 -0.2593 2.2160
H -1.1284 -1.8387 -0.1585
C -0.3199 0.8862 1.5210
C -0.0988 2.1917 -0.6530
C -0.7559 1.0617 0.1249
SMILES: C=C(C)/C=C\C(=O)CS(C)(=O)=O

30
C10H18OSi
H -1.8147 -1.5813 1.6119
H -1.4987 -3.6183 -2.0219
H -0.6427 -4.0962 -0.5569
H 0.0182 1.8273 -0.7045
C 1.7903 1.3065 1.4695
H 0.7078 -1.4388 -2.5150
H -2.3463 -3.6450 -0.4770
H 1.5316 -0.5679 2.3110
O -1.2533 0.9015 1.6954
H 0.2991 3.5706 -0.7150
H -2.2499 -0.5550 -2.4400
H -0.1147 -2.1120 1.6197
H -0.6217 2.8026 0.5971
C 1.0288 0.2470 1.8018
H -2.0026 0.5517 -1.0835
C 0.7527 -1.2915 -1.4345
C 0.2249 2.6938 -0.0753
C -0.8181 -1.3823 1.2142
C 1.5039 2.5094 0.6852
Si -0.9129 -1.6335 -0.6632
C -1.3940 -3.4131 -0.9555
H 3.4048 3.3117 1.1608
C -0.4243 0.0162 1.5789
H 2.3396 4.3525 0.0649
H 1.5160 -1.9631 -1.0382
C 2.4707 3.4414 0.6314
H 1.0853 -0.2696 -1.2496
H 2.8226 1.2536 1.8000
C -2.2077 -0.4849 -1.3519
H -3.1947 -0.7333 -0.9597
SMILES: C=C(C)/C=C\C(=O)C[Si](C)(C)C

28
C13H14O
C 2.4729 -0.1732 1.8556
H 4.1775 0.0427 0.5663
O -2.1790 -0.4642 1.4296
H -0.0282 -2.8733 -0.9142
H -0.9405 -2.9802 -3.0578
H -1.8873 -1.5544 -3.7578
C -1.3725 -1.9995 -2.9173
C -0.5440 -1.9737 -0.5854
H -1.1313 1.5068 2.6131
H -2.2193 0.3606 -2.6040
C -2.0511 0.7810 -0.5914
C -1.8910 -0.0342 -1.6484
C -1.7635 0.5121 0.8416
C -0.8978 1.5434 1.5510
C 1.1703 0.2329 2.1190
C 3.1653 0.3598 0.7727
H 0.6258 -0.1931 2.9516
C 2.5498 1.3043 -0.0409
H 2.9459 -0.9069 2.4931
C 1.2466 1.7111 0.2257
H -1.2191 -2.2267 0.2293
C 0.5461 1.1804 1.3075
H -2.4339 1.7780 -0.7843
H 3.0821 1.7243 -0.8827
H 0.1972 -1.2792 -0.1862
C -1.2836 -1.3627 -1.7379
H -1.1058 2.5414 1.1651
H 0.7684 2.4426 -0.4129
SMILES: C=C(C)/C=C\C(=O)Cc1ccccc1